## Electron affinities of radicals, calculated (isolated molecules, 298.15 K, from a machine-learned potential, ±0.5 kcal/mol)

{"radical": "COc1ccnc([S])n1", "anion": "COc1ccnc([S-])n1", "electron_affinity_kcal_per_mol": 64.5}
{"radical": "O=C[CH]OCC1CC1", "anion": "O=C[CH-]OCC1CC1", "electron_affinity_kcal_per_mol": 35.1}
{"radical": "O=C1OC(O)C[C]1Cl", "anion": "O=C1OC(O)C[C-]1Cl", "electron_affinity_kcal_per_mol": 50.2}
{"radical": "[O]C(=O)C1CSCS1", "anion": "O=C([O-])C1CSCS1", "electron_affinity_kcal_per_mol": 85.0}
{"radical": "O=C(O)[C]1CSCS1", "anion": "O=C(O)[C-]1CSCS1", "electron_affinity_kcal_per_mol": 47.6}
{"radical": "COC(C[O])CC(C)=O", "anion": "COC(C[O-])CC(C)=O", "electron_affinity_kcal_per_mol": 52.2}
{"radical": "COC([CH]C(C)=O)CO", "anion": "COC([CH-]C(C)=O)CO", "electron_affinity_kcal_per_mol": 53.6}
{"radical": "[CH2]C(=O)CC(CO)OC", "anion": "[CH2-]C(=O)CC(CO)OC", "electron_affinity_kcal_per_mol": 56.0}